# Electron affinities of radicals, computed (isolated molecules, 298.15 K, ±0.5 kcal/mol)

{"radical": "[C]#CCCC(F)C1CO1", "anion": "[C-]#CCCC(F)C1CO1", "electron_affinity_kcal_per_mol": 74.6}